## Calculated bond lengths and angles of C#Cc1cc(N(C)C)nnc1/N=N/[C@@H]1Cc2onnc2[C@@H](F)C1 (isolated molecules, atoms numbered as in the SMILES, hydrogens last)

| bond | length (Å) |
| --- | --- |
| C1#C2 | 1.206 |
| C2-C3 | 1.427 |
| C3:C4 | 1.376 |
| C4:C5 | 1.412 |
| C5-N6 | 1.365 |
| N6-C7 | 1.453 |
| N6-C8 | 1.447 |
| C5:N9 | 1.344 |
| N9:N10 | 1.327 |
| N10:C11 | 1.320 |
| C11-N12 | 1.425 |
| N12=N13 | 1.243 |
| N13-C14 | 1.465 |
| C14-C15 | 1.534 |
| C15-C16 | 1.481 |
| C16:O17 | 1.321 |
| O17:N18 | 1.473 |
| N18:N19 | 1.246 |
| N19:C20 | 1.377 |
| C20-C21 | 1.479 |
| C21-F22 | 1.397 |
| C21-C23 | 1.522 |
| C11:C3 | 1.408 |
| C23-C14 | 1.530 |
| C20:C16 | 1.354 |

| angle | value (degrees) |
| --- | --- |
| C1-C2-C3 | 179.2 |
| C2-C3-C4 | 121.7 |
| C2-C3-C11 | 121.6 |
| C4-C3-C11 | 116.7 |
| C3-C4-C5 | 117.8 |
| C4-C5-N6 | 121.8 |
| C4-C5-N9 | 121.7 |
| N6-C5-N9 | 116.5 |
| C5-N6-C7 | 118.6 |
| C5-N6-C8 | 119.0 |
| C7-N6-C8 | 117.1 |
| C5-N9-N10 | 120.1 |
| N9-N10-C11 | 120.3 |
| N10-C11-N12 | 118.3 |